**Conformers of O/N=C/[C@H]1C[C@@H](C(F)F)Cc2ncoc21 (computed, gas phase, atoms numbered as in the SMILES, hydrogens last, machine-learned potential, ±0.1 kcal/mol)**

conformer: shape | ΔE (kcal/mol)
1: H16-O1-N2-C3 -179°; N2-C3-C4-C5 114°; C5-C6-C7-F8 57° | 0.00
2: H16-O1-N2-C3 -179°; N2-C3-C4-C5 113°; C5-C6-C7-F8 -62° | 0.01
3: H16-O1-N2-C3 180°; N2-C3-C4-C5 2°; C5-C6-C7-F8 -63° | 0.61